## Calculated electron affinities of radicals (gas phase, 298.15 K, ±2 kJ/mol)

| radical | anion | electron affinity (kJ/mol) |
| --- | --- | --- |
| [O]C(=O)COC(=O)C(O)F | O=C([O-])COC(=O)C(O)F | 436 |
| O=C(O)[CH]OC(=O)C(O)F | O=C(O)[CH-]OC(=O)C(O)F | 217 |
| O=C(O)COC(=O)[C](O)F | O=C(O)COC(=O)[C-](O)F | 225 |
| O=CN1C(=O)[CH]C(=O)NC1=O | O=Cn1c(=O)[cH-]c(=O)[nH]c1=O | 372 |
| O=CN1C(=O)CC(=O)[N]C1=O | O=CN1C(=O)CC(=O)[N-]C1=O | 453 |
| [O]Cc1nc(-c2ccccc2)co1 | [O-]Cc1nc(-c2ccccc2)co1 | 228 |
| CN(C)C(Cl)C[O] | CN(C)C(Cl)C[O-] | 221 |
| [C]#CC(C)CC(=O)O | [C-]#CC(C)CC(=O)O | 354 |
| C#CC(C)[CH]C(=O)O | C#CC(C)[CH-]C(=O)O | 189 |
| C#CC(C)CC([O])=O | C#CC(C)CC(=O)[O-] | 348 |
| [O]C(CO)CCCO | [O-]C(CO)CCCO | 308 |
| [CH2]C(=O)CSCBr | [CH2-]C(=O)CSCBr | 230 |
| CC(=O)[CH]SCBr | CC(=O)[CH-]SCBr | 222 |
| [NH]C(=O)COC(=O)C(N)C(N)=O | [NH-]C(=O)COC(=O)C(N)C(N)=O | 358 |
| NC(=O)[CH]OC(=O)C(N)C(N)=O | NC(=O)[CH-]OC(=O)C(N)C(N)=O | 224 |
| N[C](C(N)=O)C(=O)OCC(N)=O | NC(=O)COC(=O)[C-](N)C(N)=O | 235 |
| [NH]C(C(N)=O)C(=O)OCC(N)=O | [NH-]C(C(N)=O)C(=O)OCC(N)=O | 213 |
| [NH]C(=O)C(N)C(=O)OCC(N)=O | [NH-]C(=O)C(N)C(=O)OCC(N)=O | 388 |